# Computed reaction energies (gas phase, 298.15 K, ±0.8 kcal/mol)

reaction	type	ΔH (kcal/mol)
C#C + COc1c[nH]c2cc(C)ccc12 = C#Cc1ccc2c(OC)c[nH]c2c1 + C	reverse of the exchange of groups with methane	-8.8
C#Cc1ccc2c(OCCl)c[nH]c2c1 + Cl = C#Cc1ccc2c(OC)c[nH]c2c1 + ClCl	reverse of the chlorination of a saturated carbon	30.5
C#Cc1ccc2c(OC)c[nH]c2c1[N+](=O)[O-] + O = C#Cc1ccc2c(OC)c[nH]c2c1 + O[N+](=O)[O-]	reverse of the nitration of the aromatic ring with nitric acid	28.9
C#Cc1cc2[nH]cc(OC)c2cc1[N+](=O)[O-] + O = C#Cc1ccc2c(OC)c[nH]c2c1 + O[N+](=O)[O-]	reverse of the nitration of the aromatic ring with nitric acid	26.6
C=Cc1ccc2c(OC)c[nH]c2c1 = C#Cc1ccc2c(OC)c[nH]c2c1 + [H][H]	reverse of the hydrogenation of the C#C bond to C=C	40.2
C#Cc1ccc2c(OC)c(Cl)[nH]c2c1 + Cl = C#Cc1ccc2c(OC)c[nH]c2c1 + ClCl	reverse of the chlorination of the aromatic ring	25.3
C#Cc1cc2[nH]cc(OC)c2cc1Cl + Cl = C#Cc1ccc2c(OC)c[nH]c2c1 + ClCl	reverse of the chlorination of the aromatic ring	27.9
C#Cc1ccc2c(S(C)(=O)=O)c([N+](=O)[O-])[nH]c2c1 + O = C#Cc1ccc2c(S(C)(=O)=O)c[nH]c2c1 + O[N+](=O)[O-]	reverse of the nitration of the aromatic ring with nitric acid	22.2
C#C + Cc1ccc2c(S(C)(=O)=O)c[nH]c2c1 = C#Cc1ccc2c(S(C)(=O)=O)c[nH]c2c1 + C	reverse of the exchange of groups with methane	-8.0
C#Cc1cc([N+](=O)[O-])c2c(S(C)(=O)=O)c[nH]c2c1 + O = C#Cc1ccc2c(S(C)(=O)=O)c[nH]c2c1 + O[N+](=O)[O-]	reverse of the nitration of the aromatic ring with nitric acid	24.6
C#Cc1ccc2c(S(C)(=O)=O)c[nH]c2c1Cl + Cl = C#Cc1ccc2c(S(C)(=O)=O)c[nH]c2c1 + ClCl	reverse of the chlorination of the aromatic ring	29.0
C#Cc1ccc2c(S(C)(=O)=O)c(Cl)[nH]c2c1 + Cl = C#Cc1ccc2c(S(C)(=O)=O)c[nH]c2c1 + ClCl	reverse of the chlorination of the aromatic ring	24.7
C=Cc1ccc2c(S(C)(=O)=O)c[nH]c2c1 = C#Cc1ccc2c(S(C)(=O)=O)c[nH]c2c1 + [H][H]	reverse of the hydrogenation of the C#C bond to C=C	41.0
C#Cc1ccc2c(S(=O)(=O)CCl)c[nH]c2c1 + Cl = C#Cc1ccc2c(S(C)(=O)=O)c[nH]c2c1 + ClCl	reverse of the chlorination of a saturated carbon	23.8
C#Cc1ccc2c(N)c[nH]c2c1 + 2 O = C#Cc1ccc2c([N+](=O)[O-])c[nH]c2c1 + 3 [H][H]	reverse of the reduction of the nitro group with hydrogen	104.8
C=Cc1ccc2c([N+](=O)[O-])c[nH]c2c1 = C#Cc1ccc2c([N+](=O)[O-])c[nH]c2c1 + [H][H]	reverse of the hydrogenation of the C#C bond to C=C	40.8
C#Cc1cc(Cl)c2c([N+](=O)[O-])c[nH]c2c1 + Cl = C#Cc1ccc2c([N+](=O)[O-])c[nH]c2c1 + ClCl	reverse of the chlorination of the aromatic ring	22.3
C#Cc1cc([N+](=O)[O-])c2c([N+](=O)[O-])c[nH]c2c1 + O = C#Cc1ccc2c([N+](=O)[O-])c[nH]c2c1 + O[N+](=O)[O-]	reverse of the nitration of the aromatic ring with nitric acid	21.2
C#C + Cc1ccc2c([N+](=O)[O-])c[nH]c2c1 = C#Cc1ccc2c([N+](=O)[O-])c[nH]c2c1 + C	reverse of the exchange of groups with methane	-7.8
C#Cc1cc2[nH]cc([N+](=O)[O-])c2cc1Cl + Cl = C#Cc1ccc2c([N+](=O)[O-])c[nH]c2c1 + ClCl	reverse of the chlorination of the aromatic ring	27.2
C#Cc1ccc2c([N+](=O)[O-])c[nH]c2c1[N+](=O)[O-] + O = C#Cc1ccc2c([N+](=O)[O-])c[nH]c2c1 + O[N+](=O)[O-]	reverse of the nitration of the aromatic ring with nitric acid	27.1
C=Cc1c[nH]c2c([N+](=O)[O-])c(C#N)ccc12 + O = C=Cc1c[nH]c2cc(C#N)ccc12 + O[N+](=O)[O-]	reverse of the nitration of the aromatic ring with nitric acid	26.6
C=Cc1c[nH]c2cc(C(N)=O)ccc12 = C=Cc1c[nH]c2cc(C#N)ccc12 + O	reverse of the addition of water to the C≡N bond	17.6
N#Cc1ccc2c(C3CC=CCC3)c[nH]c2c1 = C=Cc1c[nH]c2cc(C#N)ccc12 + C=CC=C	reverse of the Diels-Alder reaction with 1,3-butadiene	37.8
CC(Cl)c1c[nH]c2cc(C#N)ccc12 = C=Cc1c[nH]c2cc(C#N)ccc12 + Cl	reverse of the addition of hydrogen chloride to the C=C bond	14.4
C=Cc1c[nH]c2cc(C#N)cc(Cl)c12 + Cl = C=Cc1c[nH]c2cc(C#N)ccc12 + ClCl	reverse of the chlorination of the aromatic ring	27.3
C=Cc1c[nH]c2cc(C#N)c(Cl)cc12 + Cl = C=Cc1c[nH]c2cc(C#N)ccc12 + ClCl	reverse of the chlorination of the aromatic ring	27.0
N#Cc1ccc2c(C(Br)CBr)c[nH]c2c1 = C=Cc1c[nH]c2cc(C#N)ccc12 + BrBr	reverse of the addition of bromine to the C=C bond	26.9
CCc1c[nH]c2cc(C#N)ccc12 = C=Cc1c[nH]c2cc(C#N)ccc12 + [H][H]	reverse of the hydrogenation of the C=C bond	28.2
C=C + Cc1c[nH]c2cc(C(C)(C)C)ccc12 = C=Cc1c[nH]c2cc(C(C)(C)C)ccc12 + C	reverse of the exchange of groups with methane	-7.4
CC(C)(C)c1ccc2c(CCO)c[nH]c2c1 = C=Cc1c[nH]c2cc(C(C)(C)C)ccc12 + O	reverse of the addition of water to the C=C bond	7.6
C=Cc1c[nH]c2c(Cl)c(C(C)(C)C)ccc12 + Cl = C=Cc1c[nH]c2cc(C(C)(C)C)ccc12 + ClCl	reverse of the chlorination of the aromatic ring	27.2
CCc1c[nH]c2cc(C(C)(C)C)ccc12 = C=Cc1c[nH]c2cc(C(C)(C)C)ccc12 + [H][H]	reverse of the hydrogenation of the C=C bond	27.5
C=Cc1c[nH]c2cc(C(C)(C)C)c(Cl)cc12 + Cl = C=Cc1c[nH]c2cc(C(C)(C)C)ccc12 + ClCl	reverse of the chlorination of the aromatic ring	25.5
C=Cc1c[nH]c2c([N+](=O)[O-])c(C(C)(C)C)ccc12 + O = C=Cc1c[nH]c2cc(C(C)(C)C)ccc12 + O[N+](=O)[O-]	reverse of the nitration of the aromatic ring with nitric acid	24.5
CC(C)(C)c1ccc2c(CCBr)c[nH]c2c1 = C=Cc1c[nH]c2cc(C(C)(C)C)ccc12 + Br	reverse of the addition of hydrogen bromide to the C=C bond	15.1
CC(Br)c1c[nH]c2cc(C(C)(C)C)ccc12 = C=Cc1c[nH]c2cc(C(C)(C)C)ccc12 + Br	reverse of the addition of hydrogen bromide to the C=C bond	16.6
CC(=O)c1ccc2c(C(C)Cl)c[nH]c2c1 = C=Cc1c[nH]c2cc(C(C)=O)ccc12 + Cl	reverse of the addition of hydrogen chloride to the C=C bond	14.5
C=Cc1c[nH]c2cc(C(C)=NO)ccc12 + O = C=Cc1c[nH]c2cc(C(C)=O)ccc12 + NO	reverse of the oxime formation	9.0
CC(=O)c1ccc2c(C(C)Br)c[nH]c2c1 = C=Cc1c[nH]c2cc(C(C)=O)ccc12 + Br	reverse of the addition of hydrogen bromide to the C=C bond	17.0
CC(=O)c1ccc2c(C(Br)CBr)c[nH]c2c1 = C=Cc1c[nH]c2cc(C(C)=O)ccc12 + BrBr	reverse of the addition of bromine to the C=C bond	27.1
C=Cc1c(Cl)[nH]c2cc(C(C)=O)ccc12 + Cl = C=Cc1c[nH]c2cc(C(C)=O)ccc12 + ClCl	reverse of the chlorination of the aromatic ring	28.0
CCc1c[nH]c2cc(C(C)=O)ccc12 = C=Cc1c[nH]c2cc(C(C)=O)ccc12 + [H][H]	reverse of the hydrogenation of the C=C bond	27.9
C=Cc1c[nH]c2cc(C(C)(O)O)ccc12 = C=Cc1c[nH]c2cc(C(C)=O)ccc12 + O	reverse of the hydration of the carbonyl group	2.2
CC(=O)c1ccc2c(C(C)O)c[nH]c2c1 = C=Cc1c[nH]c2cc(C(C)=O)ccc12 + O	reverse of the addition of water to the C=C bond	9.7
FC(F)(F)c1ccc2c(CCBr)c[nH]c2c1 = C=Cc1c[nH]c2cc(C(F)(F)F)ccc12 + Br	reverse of the addition of hydrogen bromide to the C=C bond	15.0
CC(Cl)c1c[nH]c2cc(C(F)(F)F)ccc12 = C=Cc1c[nH]c2cc(C(F)(F)F)ccc12 + Cl	reverse of the addition of hydrogen chloride to the C=C bond	14.1
FC(F)(F)c1ccc2c(C(Br)CBr)c[nH]c2c1 = C=Cc1c[nH]c2cc(C(F)(F)F)ccc12 + BrBr	reverse of the addition of bromine to the C=C bond	27.0
C=Cc1c(Cl)[nH]c2cc(C(F)(F)F)ccc12 + Cl = C=Cc1c[nH]c2cc(C(F)(F)F)ccc12 + ClCl	reverse of the chlorination of the aromatic ring	27.7
C=Cc1c[nH]c2cc(C)ccc12 + FC(F)F = C=Cc1c[nH]c2cc(C(F)(F)F)ccc12 + C	reverse of the exchange of groups with methane	-6.5
C=Cc1c[nH]c2c(Cl)c(C(F)(F)F)ccc12 + Cl = C=Cc1c[nH]c2cc(C(F)(F)F)ccc12 + ClCl	reverse of the chlorination of the aromatic ring	27.0
CC(Br)c1c[nH]c2cc(C(F)(F)F)ccc12 = C=Cc1c[nH]c2cc(C(F)(F)F)ccc12 + Br	reverse of the addition of hydrogen bromide to the C=C bond	17.0
CCc1c[nH]c2cc(C(F)(F)F)ccc12 = C=Cc1c[nH]c2cc(C(F)(F)F)ccc12 + [H][H]	reverse of the hydrogenation of the C=C bond	28.0
Cc1ccc2c(CCO)c[nH]c2c1 = C=Cc1c[nH]c2cc(C)ccc12 + O	reverse of the addition of water to the C=C bond	7.6
Cc1ccc2c(C(Br)CBr)c[nH]c2c1 = C=Cc1c[nH]c2cc(C)ccc12 + BrBr	reverse of the addition of bromine to the C=C bond	27.5
Cc1ccc2c(C(C)O)c[nH]c2c1 = C=Cc1c[nH]c2cc(C)ccc12 + O	reverse of the addition of water to the C=C bond	9.6
C=Cc1c[nH]c2cc(CCl)ccc12 + Cl = C=Cc1c[nH]c2cc(C)ccc12 + ClCl	reverse of the chlorination of a saturated carbon	27.7
C=Cc1c[nH]c2cc(C)cc(Cl)c12 + Cl = C=Cc1c[nH]c2cc(C)ccc12 + ClCl	reverse of the chlorination of the aromatic ring	28.5
Cc1ccc2c(CCCl)c[nH]c2c1 = C=Cc1c[nH]c2cc(C)ccc12 + Cl	reverse of the addition of hydrogen chloride to the C=C bond	13.0
Cc1ccc2c(C3CC=CCC3)c[nH]c2c1 = C=Cc1c[nH]c2cc(C)ccc12 + C=CC=C	reverse of the Diels-Alder reaction with 1,3-butadiene	37.2
C=Cc1c[nH]c2c(Cl)c(C)ccc12 + Cl = C=Cc1c[nH]c2cc(C)ccc12 + ClCl	reverse of the chlorination of the aromatic ring	31.2